# Calculated heats of reaction (isolated molecules, 298.15 K, machine-learned potential, ±0.03 eV)

reaction: type; ΔH (eV)
C=CCOC(=O)NCN(C)C + BrBr (bromine) → CN(C)CNC(=O)OCC(Br)CBr: addition of bromine to the C=C bond; -1.287
C=CCOC(=O)NCN(C)C + [H][H] (hydrogen) → CCCOC(=O)NCN(C)C: hydrogenation of the C=C bond; -1.380
C=CCOC(=O)NCN(C)C + Br (hydrogen bromide) → CC(Br)COC(=O)NCN(C)C: addition of hydrogen bromide to the C=C bond; -0.865
C=CCOC(=O)NCN(C)C + O (water) → C=CCO (allyl alcohol) + CN(C)CNC(=O)O: hydrolysis of the C(=O)-O bond; 0.155
C=CCOC(=O)NCN(C)C + O (water) → CN(C)CNC(=O)OCCCO: addition of water to the C=C bond; -0.593
C=CCOC(=O)NCN(C)C + C (methane) → C=C (ethylene) + CCOC(=O)NCN(C)C: exchange of groups with methane; 0.142
C=CCOC(=O)NCN(C)C + Cl (hydrogen chloride) → CC(Cl)COC(=O)NCN(C)C: addition of hydrogen chloride to the C=C bond; -0.808
C=CCOC(=O)NCN(C)C + ClCl (chlorine) → C=CCOC(=O)NCN(C)CCl + Cl (hydrogen chloride): chlorination of a saturated carbon; -1.441